**Conformers of N#CC[C@@](N)(O)COc1ccccc1 (calculated, isolated molecules, atoms numbered as in the SMILES, hydrogens last, from a machine-learned potential, ±0.4 kJ/mol)**

conformer: shape, energy above the lowest (kJ/mol)
1: C2-C3-C4-N5 -60°; C3-C4-N5-H17 172°; C3-C4-O6-H19 76°; C3-C4-C7-O8 -66°; C4-C7-O8-C9 -179°, 0.00
2: C2-C3-C4-N5 66°; C3-C4-N5-H17 -171°; C3-C4-O6-H19 169°; C3-C4-C7-O8 -172°; C4-C7-O8-C9 178°, 0.96
3: C2-C3-C4-N5 60°; C3-C4-N5-H17 172°; C3-C4-O6-H19 80°; C3-C4-C7-O8 -66°; C4-C7-O8-C9 -179°, 1.14
4: C2-C3-C4-N5 -57°; C3-C4-N5-H17 -173°; C3-C4-O6-H19 171°; C3-C4-C7-O8 -176°; C4-C7-O8-C9 178°, 1.49
5: C2-C3-C4-N5 -64°; C3-C4-N5-H17 -62°; C3-C4-O6-H19 -69°; C3-C4-C7-O8 61°; C4-C7-O8-C9 178°, 4.65